**Electron affinities of radicals, computed (gas phase, 298.15 K, from a machine-learned potential, ±2 kJ/mol)**

radical	anion	electron affinity (kJ/mol)
COc1ccc([NH])cc1C(=O)O	COc1ccc([NH-])cc1C(=O)O	194.2
COc1ccc(N)cc1C([O])=O	COc1ccc(N)cc1C(=O)[O-]	336.8
NCC[N]c1cccc(C(F)(F)F)c1	NCC[N-]c1cccc(C(F)(F)F)c1	217.9
[NH]c1cc(N)sn1	[NH-]c1cc(N)sn1	173.8
[NH]c1cc(N)ns1	[NH-]c1cc(N)ns1	202.2
CO[C](C(=O)CC(C)(C)C)C(C)Oc1nc[nH]c1C	CO[C-](C(=O)CC(C)(C)C)C(C)Oc1nc[nH]c1C	183.8
COC(C(=O)[CH]C(C)(C)C)C(C)Oc1nc[nH]c1C	COC(C(=O)[CH-]C(C)(C)C)C(C)Oc1nc[nH]c1C	198.1
COC(C(=O)CC(C)(C)C)C(C)OC1=C(C)[N]C=N1	COC(C(=O)CC(C)(C)C)C(C)Oc1nc[n-]c1C	229.3
[CH2]S(=O)(=O)c1cccc(C(=O)OCC(=O)O)c1	[CH2-]S(=O)(=O)c1cccc(C(=O)OCC(=O)O)c1	257.8
CS(=O)(=O)c1cccc(C(=O)O[CH]C(=O)O)c1	CS(=O)(=O)c1cccc(C(=O)O[CH-]C(=O)O)c1	223.1
CS(=O)(=O)c1cccc(C(=O)OCC([O])=O)c1	CS(=O)(=O)c1cccc(C(=O)OCC(=O)[O-])c1	409.7
c1cc(CCC23CCC[N]C2CCC3)n[nH]1	c1cc(CCC23CCC[N-]C2CCC3)n[nH]1	90.8
C1=CC(CCC23CCCNC2CCC3)=N[N]1	c1cc(CCC23CCCNC2CCC3)n[n-]1	282.9
CC(CCC(C)(C)C)P([O])(=O)O	CC(CCC(C)(C)C)P(=O)([O-])O	407.8
CS(=O)[CH]C(N=O)C(=O)O	CS(=O)[CH-]C(N=O)C(=O)O	274.9
CS(=O)CC(N=O)C([O])=O	CS(=O)CC(N=O)C(=O)[O-]	424.9
O=C[CH]SCCO	O=C[CH-]SCCO	241.1
[O]CCSCC=O	O=CCSCC[O-]	248.0
C=CCCCC[N]C(C)=O	C=CCCCC[N-]C(C)=O	260.5
[CH2]C(=O)NCCCCC=C	C=CCCCCNC([CH2-])=O	151.3